Reaction enthalpies from bond strengths (calculated, gas phase, 298.15 K, bond dissociation enthalpies in kJ/mol, ±2 kJ/mol):

NCCNC(=O)c1cccc(-c2ccccc2)c1 + [H][H] → c1ccc(-c2ccccc2)cc1 + NCCNC=O
Broken: C-C in NCCNC(=O)c1cccc(-c2ccccc2)c1 423.9, H-H in [H][H] 435.4
Formed: C-H in c1ccc(-c2ccccc2)cc1 471.1, C-H in NCCNC=O 393.9
ΔH = 859.3 - 865.0 = -5.7 kJ/mol

CCP(C)Nc1nnns1 + [H][H] → Nc1nnns1 + CCPC
Broken: N-P in CCP(C)Nc1nnns1 322.7, H-H in [H][H] 435.4
Formed: N-H in Nc1nnns1 406.4, P-H in CCPC 335.6
ΔH = 758.1 - 742.0 = 16.1 kJ/mol

N#CN1CC(Cl)CC1=O + BrBr → Br + N#CN1CC(Cl)(Br)CC1=O
Broken: H-C in N#CN1CC(Cl)CC1=O 403.1, Br-Br in BrBr 192.5
Formed: H-Br in Br 364.7, C-Br in N#CN1CC(Cl)(Br)CC1=O 260.1
ΔH = 595.6 - 624.8 = -29.2 kJ/mol